# Enthalpies of isomers (calculated, gas phase, 298.15 K)

## C4H8FNO2 (±0.4 kcal/mol)

isomer: relative enthalpy (kcal/mol)
- CCOC(=O)NCF: 0.0
- CCNC(=O)OCF: 0.5
- NC[C@@H](F)CC(=O)O: 1.0
- NCC[C@@H](F)C(=O)O: 6.3
- CC(=O)OCNCF: 6.9
- COC(=O)CNCF: 15.3
- CC(=O)ONCCF: 44.7
- O=N[C@@H](F)CCCO: 72.1
- O=N[C@@H](CO)CCF: 73.3
- CO[C@@H](CCF)N=O: 79.8
- COCC[C@@H](F)N=O: 81.8
- COC[C@@H](CF)N=O: 84.6

## C6H10N2O2 (±0.2 kcal/mol)

- CN(C)/C=C/C=N/C(=O)O: 0.0
- CN(C)/C=C/C=N\C(=O)O: 2.6
- CN(C)/C=C\C=N\C(=O)O: 4.9
- CN(C)/C=C\C=N/C(=O)O: 8.6

## C11H13NO2 (±0.6 kcal/mol)

- CC(=O)NCc1cccc(C(C)=O)c1: 0.0
- CC(=O)NCCc1cccc(C=O)c1: 4.6
- CC(=O)NCc1cccc([C@@H]2CO2)c1: 30.3